Electron affinities of radicals, calculated (isolated molecules, 298.15 K, ±0.6 kcal/mol):

radical,anion,electron affinity (kcal/mol)
[C]#CCc1ccc([Si](C)(C)C)cc1,[C-]#CCc1ccc([Si](C)(C)C)cc1,69.4